Conformers (computed, gas phase, atoms numbered as in the SMILES, hydrogens last, ±0.004 eV):

NCNC(=O)[C@@H](Cc1ccccc1)C(N)=O:

conformer  shape                                                                                                                        ΔE (eV)
1          H17-N1-C2-N3 -63°; N1-C2-N3-C4 67°; C2-N3-C4-O5 6°; N3-C4-C6-C7 109°; C4-C6-C7-C8 -58°; hydrogen bond N15-H···O5 1.99 Å      0.000
2          H17-N1-C2-N3 -57°; N1-C2-N3-C4 -69°; C2-N3-C4-O5 0°; N3-C4-C6-C7 -94°; C4-C6-C7-C8 -172°; hydrogen bond N3-H···O16 1.97 Å    0.050
3          H17-N1-C2-N3 -159°; N1-C2-N3-C4 -163°; C2-N3-C4-O5 7°; N3-C4-C6-C7 106°; C4-C6-C7-C8 -59°; hydrogen bond N15-H···O5 1.97 Å   0.111
4          H17-N1-C2-N3 -170°; N1-C2-N3-C4 -71°; C2-N3-C4-O5 -5°; N3-C4-C6-C7 -96°; C4-C6-C7-C8 -172°; hydrogen bond N3-H···O16 1.98 Å  0.124
5          H17-N1-C2-N3 60°; N1-C2-N3-C4 -71°; C2-N3-C4-O5 3°; N3-C4-C6-C7 -72°; C4-C6-C7-C8 -54°; hydrogen bond N3-H···O16 2.09 Å      0.138

NCNC(=O)[C@@H](S)C[N+](=O)[O-]:

conformer  shape                                                                                     ΔE (eV)
1          H12-N1-C2-N3 62°; N1-C2-N3-C4 -68°; C2-N3-C4-O5 -6°; N3-C4-C6-S7 102°; C4-C6-S7-H18 50°   0.000
2          H12-N1-C2-N3 58°; N1-C2-N3-C4 66°; C2-N3-C4-O5 8°; N3-C4-C6-S7 75°; C4-C6-S7-H18 54°      0.066
3          H12-N1-C2-N3 -162°; N1-C2-N3-C4 -136°; C2-N3-C4-O5 1°; N3-C4-C6-S7 15°; C4-C6-S7-H18 66°  0.074
4          H12-N1-C2-N3 75°; N1-C2-N3-C4 -124°; C2-N3-C4-O5 -7°; N3-C4-C6-S7 97°; C4-C6-S7-H18 51°   0.077

O=C(CCC(F)(F)F)NC[N+](=O)[O-]:

conformer  shape                                                                                         ΔE (eV)
1          O1-C2-C3-C4 3°; C2-C3-C4-C5 -180°; C3-C4-C5-F6 60°; O1-C2-N9-C10 14°; C2-N9-C10-N11 76°       0.000
2          O1-C2-C3-C4 33°; C2-C3-C4-C5 82°; C3-C4-C5-F6 -175°; O1-C2-N9-C10 12°; C2-N9-C10-N11 78°      0.020
3          O1-C2-C3-C4 -36°; C2-C3-C4-C5 -82°; C3-C4-C5-F6 56°; O1-C2-N9-C10 9°; C2-N9-C10-N11 82°       0.052
4          O1-C2-C3-C4 104°; C2-C3-C4-C5 109°; C3-C4-C5-F6 -178°; O1-C2-N9-C10 -15°; C2-N9-C10-N11 -75°  0.065

O=C(NCBr)[C@@H](F)CBr:

conformer  shape                                                                    ΔE (eV)
1          O1-C2-N3-C4 -6°; C2-N3-C4-Br5 -93°; O1-C2-C6-F7 178°; C2-C6-C8-Br9 -62°  0.000
2          O1-C2-N3-C4 8°; C2-N3-C4-Br5 89°; O1-C2-C6-F7 177°; C2-C6-C8-Br9 -61°    0.000
3          O1-C2-N3-C4 7°; C2-N3-C4-Br5 89°; O1-C2-C6-F7 -178°; C2-C6-C8-Br9 172°   0.021
4          O1-C2-N3-C4 -8°; C2-N3-C4-Br5 -90°; O1-C2-C6-F7 179°; C2-C6-C8-Br9 173°  0.029
5          O1-C2-N3-C4 8°; C2-N3-C4-Br5 92°; O1-C2-C6-F7 167°; C2-C6-C8-Br9 76°     0.147

15
O=C(NCBr)[C@@H](F)CBr conformer 1, 0.000 eV
O -1.2015 -0.8180 0.8124
C -0.2411 -0.3979 0.2014
N -0.1615 -0.3121 -1.1497
C -1.1882 -0.8315 -1.9704
Br -0.8353 -2.6834 -2.5361
C 0.9825 0.0877 0.9626
F 1.9884 0.4743 0.0930
C 0.6399 1.2118 1.9057
Br -0.0213 2.7648 0.9565
H 0.7117 -0.0215 -1.5543
H -2.1143 -0.8694 -1.4118
H -1.2842 -0.2688 -2.8891
H 1.3574 -0.7562 1.5451
H -0.1491 0.8894 2.5766
H 1.5165 1.5309 2.4582

15
O=C(NCBr)[C@@H](F)CBr conformer 2, 0.000 eV
O 1.3613 -1.0364 -0.0485
C 0.2583 -0.5687 0.1415
N -0.1173 0.0959 1.2648
C 0.8397 0.4410 2.2483
Br 1.6689 2.1934 1.9178
C -0.8265 -0.7427 -0.9104
F -2.0259 -0.1997 -0.4808
C -0.4162 -0.1288 -2.2239
Br -0.1181 1.7765 -2.0444
H -1.0079 0.5632 1.2509
H 0.3851 0.5223 3.2263
H 1.6527 -0.2730 2.2306
H -0.9811 -1.8141 -1.0515
H 0.5196 -0.5684 -2.5514
H -1.1926 -0.2605 -2.9693

15
O=C(NCBr)[C@@H](F)CBr conformer 3, 0.021 eV
O -1.0976 0.9851 0.8266
C -0.3185 0.5077 0.0287
N 0.9841 0.8783 -0.0880
C 1.5648 1.7691 0.8444
Br 2.3434 0.8373 2.3927
C -0.7801 -0.5672 -0.9479
F 0.2813 -0.9893 -1.7323
C -1.3485 -1.7304 -0.1766
Br -2.1800 -3.0111 -1.3630
H 1.5715 0.3419 -0.7034
H 2.3841 2.3203 0.4033
H 0.8022 2.4200 1.2516
H -1.5303 -0.1327 -1.6078
H -0.5664 -2.2552 0.3639
H -2.1099 -1.3738 0.5077

15
O=C(NCBr)[C@@H](F)CBr conformer 4, 0.029 eV
O -0.8214 0.8310 1.1933
C -0.0947 0.3364 0.3573
N 0.9685 -0.4637 0.6385
C 1.4029 -0.6407 1.9735
Br 2.7515 0.6864 2.5098
C -0.3641 0.5637 -1.1252
F 0.6020 -0.0683 -1.8912
C -1.7302 0.0302 -1.4722
Br -2.2250 0.4967 -3.2821
H 1.5759 -0.7168 -0.1221
H 0.5698 -0.4987 2.6493
H 1.8821 -1.6011 2.1071
H -0.2999 1.6334 -1.3213
H -1.7488 -1.0536 -1.4069
H -2.4686 0.4650 -0.8079